## Electron affinities of radicals, calculated (isolated molecules, 298.15 K, ±0.5 kcal/mol)

radical,anion,electron affinity (kcal/mol)
[O]B(O)C1CCCN1,[O-]B(O)C1CCCN1,65.4
OB(O)C1CCC[N]1,OB(O)C1CCC[N-]1,25.6
[O]B(O)C1CCCNC1,[O-]B(O)C1CCCNC1,75.6
[O]B(O)C1CCCS1,[O-]B(O)C1CCCS1,68.9
[O]B(O)C1CCCc2ccncc21,[O-]B(O)C1CCCc2ccncc21,78.1
[O]B(O)C1CCNCC1,[O-]B(O)C1CCNCC1,70.3
OB(O)C1CC[N]CC1,OB(O)C1CC[N-]CC1,23.1
[O]B(O)C1CCOC(C(O)C2CCCC2)CC1,[O-]B(O)C1CCOC(C(O)C2CCCC2)CC1,74.9
[O]C(C1CCCC1)C1CCC(B(O)O)CCO1,[O-]C(C1CCCC1)C1CCC(B(O)O)CCO1,53.5